**Conformers, calculated (gas phase, atoms numbered as in the SMILES, hydrogens last, machine-learned potential, ±0.1 kcal/mol)**

**NN[C@]1(S(N)(=O)=O)C[C@H](Cl)[C@@H]1S**

conformer	shape	relative energy (kcal/mol)
1	H13-N1-N2-C3 -31°; N1-N2-C3-S4 67°; N2-C3-S4-N5 55°; C3-S4-N5-H16 112°; C9-C11-S12-H22 -51°; hydrogen bond N1-H···O7 2.16 Å	0.00
2	H13-N1-N2-C3 -83°; N1-N2-C3-S4 -60°; N2-C3-S4-N5 -58°; C3-S4-N5-H16 115°; C9-C11-S12-H22 -55°; hydrogen bond N1-H···O7 2.09 Å	1.36
3	H13-N1-N2-C3 -75°; N1-N2-C3-S4 86°; N2-C3-S4-N5 63°; C3-S4-N5-H16 146°; C9-C11-S12-H22 178°	1.60
4	H13-N1-N2-C3 47°; N1-N2-C3-S4 88°; N2-C3-S4-N5 63°; C3-S4-N5-H16 153°; C9-C11-S12-H22 173°	1.80
5	H13-N1-N2-C3 -85°; N1-N2-C3-S4 83°; N2-C3-S4-N5 -60°; C3-S4-N5-H16 137°; C9-C11-S12-H22 -58°	2.96

**NN[C@]1(S(N)(=O)=O)C[C@@H](Cl)[C@@H]1S**

conformer	shape	relative energy (kcal/mol)
1	H13-N1-N2-C3 88°; N1-N2-C3-S4 66°; N2-C3-S4-N5 55°; C3-S4-N5-H16 107°; C9-C11-S12-H22 -53°; hydrogen bond N1-H···O6 2.14 Å	0.00
2	H13-N1-N2-C3 161°; N1-N2-C3-S4 75°; N2-C3-S4-N5 58°; C3-S4-N5-H16 97°; C9-C11-S12-H22 -56°	0.41
3	H13-N1-N2-C3 -33°; N1-N2-C3-S4 67°; N2-C3-S4-N5 176°; C3-S4-N5-H16 116°; C9-C11-S12-H22 -51°; hydrogen bond N1-H···O7 2.20 Å	1.58
4	H13-N1-N2-C3 -80°; N1-N2-C3-S4 74°; N2-C3-S4-N5 58°; C3-S4-N5-H16 99°; C9-C11-S12-H22 114°	1.83
5	H13-N1-N2-C3 35°; N1-N2-C3-S4 -58°; N2-C3-S4-N5 -174°; C3-S4-N5-H16 -120°; C9-C11-S12-H22 171°; hydrogen bond N1-H···O6 2.23 Å	3.43

**CC(C)[C@]1(C(=O)C2CCCCC2)CCCOC1**

conformer	shape	relative energy (kcal/mol)
1	C1-C2-C4-C5 62°; C2-C4-C5-O6 -111°; C4-C5-C7-C8 -129°	0.00
2	C1-C2-C4-C5 -61°; C2-C4-C5-O6 -93°; C4-C5-C7-C8 -135°	0.94
3	C1-C2-C4-C5 179°; C2-C4-C5-O6 -50°; C4-C5-C7-C8 -88°	3.00
4	C1-C2-C4-C5 -68°; C2-C4-C5-O6 -44°; C4-C5-C7-C8 91°	3.33

**C=C/C=C(/NC(C)=O)C(=O)C(=C)C**

conformer	shape	relative energy (kcal/mol)
1	C1-C2-C3-C4 -180°; C3-C4-N5-C6 -9°; C4-N5-C6-C7 180°; C3-C4-C9-O10 -147°; C4-C9-C11-C12 31°	0.00
2	C1-C2-C3-C4 -178°; C3-C4-N5-C6 156°; C4-N5-C6-C7 180°; C3-C4-C9-O10 -51°; C4-C9-C11-C12 -29°	1.05
3	C1-C2-C3-C4 -180°; C3-C4-N5-C6 -150°; C4-N5-C6-C7 -174°; C3-C4-C9-O10 -114°; C4-C9-C11-C12 -158°	2.85
4	C1-C2-C3-C4 -45°; C3-C4-N5-C6 2°; C4-N5-C6-C7 -177°; C3-C4-C9-O10 142°; C4-C9-C11-C12 -33°	2.97
5	C1-C2-C3-C4 -179°; C3-C4-N5-C6 140°; C4-N5-C6-C7 3°; C3-C4-C9-O10 -53°; C4-C9-C11-C12 -16°	3.70

**O=[N+]([O-])c1ccc(-c2ccc(S)[nH]2)cc1**

conformer	shape	relative energy (kcal/mol)
1	O1-N2-C4-C5 -179°; C6-C7-C8-C9 -21°; C10-C11-S12-H20 -97°	0.00
2	O1-N2-C4-C5 180°; C6-C7-C8-C9 23°; C10-C11-S12-H20 -92°	0.03

**O=C(Nc1cc[nH]c1)N[C@H]1CNCC[C@@H]2C[C@H]3OCC[C@H]3[C@@H]21**

conformer	shape	relative energy (kcal/mol)
1	O1-C2-N3-C4 -171°; C2-N3-C4-C5 74°; O1-C2-N9-C10 -7°; C2-N9-C10-C11 143°	0.00
2	O1-C2-N3-C4 4°; C2-N3-C4-C5 175°; O1-C2-N9-C10 -161°; C2-N9-C10-C11 -72°; hydrogen bond N3-H···N12 2.04 Å	0.40
3	O1-C2-N3-C4 166°; C2-N3-C4-C5 -77°; O1-C2-N9-C10 -14°; C2-N9-C10-C11 157°	0.94
4	O1-C2-N3-C4 -4°; C2-N3-C4-C5 -180°; O1-C2-N9-C10 -12°; C2-N9-C10-C11 135°	1.70
5	O1-C2-N3-C4 -3°; C2-N3-C4-C5 -177°; O1-C2-N9-C10 -12°; C2-N9-C10-C11 157°	2.50